# Computed geometry and vibrations (isolated molecules, Å, at the energy minimum)

## O[C@H](c1ncsn1)C1C[C@H]2CSC[C@@H]2C1, C10H14N2OS2

Harmonic vibrations (cm^-1): 32, 40, 42, 97, 129, 164, 216, 227, 249, 268, 299, 323, 374, 433, 471, 507, 510, 568, 607, 640, 662, 699, 714, 732, 784, 820, 836, 857, 864, 883, 896, 904, 960, 972, 1002, 1021, 1039, 1068, 1075, 1094, 1118, 1136, 1146, 1154, 1195, 1228, 1234, 1246, 1266, 1275, 1286, 1304, 1311, 1323, 1343, 1359, 1366, 1373, 1392, 1395, 1397, 1459, 1493, 1496, 1499, 1504, 1524, 2999, 3015, 3029, 3043, 3050, 3056, 3060, 3072, 3097, 3108, 3122, 3124, 3232, 3775
Zero-point energy: 148.2 kcal/mol
Entropy at 298.15 K (vibrations below 60 cm^-1 counted as 60): 489.0 J/(mol K)
Rotational constants (GHz): 1.383, 0.213, 0.205

29
C10H14N2OS2
O 1.714 0.216 -1.512
C 1.870 0.301 -0.111
C 2.626 -0.884 0.417
N 2.953 -0.965 1.742
C 3.583 -2.093 1.936
S 3.752 -3.004 0.505
N 2.967 -1.865 -0.388
C 0.508 0.419 0.572
C -0.241 1.700 0.116
C -1.685 1.235 0.005
C -2.702 1.956 -0.851
S -3.979 0.680 -1.196
C -2.924 -0.734 -0.678
C -1.530 -0.148 -0.610
C -0.433 -0.776 0.239
H 2.130 -0.602 -1.802
H 2.456 1.195 0.128
H 3.957 -2.415 2.895
H 0.694 0.459 1.645
H -0.092 2.527 0.809
H 0.118 2.006 -0.869
H -2.104 1.104 1.010
H -2.261 2.293 -1.789
H -3.181 2.797 -0.355
H -3.030 -1.532 -1.409
H -3.251 -1.093 0.298
H -1.152 -0.009 -1.628
H -0.857 -1.187 1.157
H 0.092 -1.581 -0.275

## O[C@H](c1ncsn1)[C@@H]1C[C@@H]2CSC[C@@H]2C1, C10H14N2OS2

Harmonic vibrations (cm^-1): 30, 40, 59, 76, 115, 174, 189, 221, 273, 303, 357, 365, 392, 409, 472, 510, 518, 550, 618, 636, 666, 732, 751, 767, 776, 794, 824, 853, 860, 877, 895, 917, 924, 955, 977, 1023, 1044, 1051, 1058, 1086, 1104, 1136, 1144, 1185, 1202, 1206, 1235, 1250, 1257, 1262, 1276, 1286, 1313, 1325, 1332, 1344, 1351, 1364, 1369, 1404, 1404, 1442, 1477, 1482, 1488, 1500, 1537, 3009, 3025, 3031, 3042, 3045, 3055, 3065, 3086, 3098, 3115, 3115, 3119, 3233, 3791
Zero-point energy: 148.2 kcal/mol
Entropy at 298.15 K (vibrations below 60 cm^-1 counted as 60): 489.2 J/(mol K)
Rotational constants (GHz): 1.110, 0.241, 0.217

29
C10H14N2OS2
O 0.678 1.181 2.696
C 0.083 0.151 1.928
C 0.501 -1.190 2.461
N 1.818 -1.375 2.792
C 1.967 -2.608 3.202
S 0.508 -3.482 3.162
N -0.341 -2.189 2.593
C 0.429 0.275 0.450
C -0.027 1.597 -0.161
C 0.023 1.364 -1.676
C -1.094 2.081 -2.436
S -2.516 0.962 -2.390
C -1.400 -0.425 -2.720
C -0.157 -0.176 -1.862
C -0.273 -0.748 -0.443
H 1.598 0.933 2.832
H -0.996 0.249 2.050
H 2.907 -3.023 3.532
H 1.515 0.173 0.344
H 0.569 2.448 0.160
H -1.063 1.777 0.140
H 0.991 1.681 -2.068
H -0.819 2.259 -3.476
H -1.369 3.031 -1.980
H -1.902 -1.357 -2.467
H -1.157 -0.437 -3.783
H 0.716 -0.600 -2.360
H -1.328 -0.797 -0.155
H 0.139 -1.754 -0.364

## O[C@H](c1ncsn1)[C@H]1Cc2ncc3cncnc3c2S1, C12H9N5OS2

Harmonic vibrations (cm^-1): 27, 35, 71, 76, 100, 134, 180, 202, 224, 237, 269, 304, 320, 401, 405, 408, 428, 462, 470, 510, 523, 525, 556, 572, 607, 672, 681, 690, 735, 739, 773, 814, 822, 838, 853, 876, 879, 888, 908, 952, 960, 994, 1014, 1018, 1032, 1076, 1096, 1101, 1177, 1201, 1209, 1239, 1253, 1259, 1273, 1302, 1321, 1341, 1348, 1365, 1380, 1394, 1397, 1422, 1447, 1459, 1474, 1502, 1538, 1581, 1607, 1646, 3045, 3095, 3111, 3116, 3152, 3158, 3195, 3235, 3767
Zero-point energy: 129.3 kcal/mol
Entropy at 298.15 K (vibrations below 60 cm^-1 counted as 60): 524.7 J/(mol K)
Rotational constants (GHz): 0.508, 0.267, 0.233

29
C12H9N5OS2
O -3.421 0.273 2.109
C -2.752 0.428 0.876
C -2.103 -0.866 0.472
N -1.642 -1.689 1.465
C -1.048 -2.712 0.908
S -1.092 -2.628 -0.791
N -1.924 -1.208 -0.783
C -1.727 1.576 0.995
C -0.504 1.219 1.845
C 0.532 0.686 0.897
N 1.560 -0.086 1.316
C 2.435 -0.462 0.406
C 2.344 -0.094 -0.956
C 3.268 -0.483 -1.950
N 3.148 -0.124 -3.206
C 2.071 0.658 -3.502
N 1.141 1.091 -2.688
C 1.270 0.711 -1.389
C 0.338 1.096 -0.408
S -1.092 2.060 -0.655
H -2.975 -0.433 2.590
H -3.488 0.702 0.122
H -0.585 -3.514 1.461
H -2.266 2.427 1.405
H -0.744 0.494 2.621
H -0.109 2.114 2.331
H 3.260 -1.083 0.739
H 4.119 -1.104 -1.689
H 1.985 0.950 -4.540

## O[C@H](c1ncsn1)[C@@H]1Cc2ncc3cncnc3c2S1, C12H9N5OS2

Harmonic vibrations (cm^-1): 26, 28, 74, 78, 109, 136, 178, 206, 210, 239, 256, 293, 319, 328, 406, 417, 435, 466, 503, 510, 523, 548, 558, 571, 601, 649, 674, 683, 698, 722, 758, 811, 822, 848, 866, 875, 879, 898, 914, 961, 971, 1003, 1015, 1028, 1033, 1069, 1101, 1116, 1193, 1202, 1219, 1222, 1243, 1269, 1280, 1296, 1320, 1324, 1350, 1369, 1380, 1395, 1401, 1423, 1459, 1464, 1470, 1502, 1519, 1582, 1607, 1645, 3043, 3068, 3108, 3112, 3152, 3157, 3195, 3233, 3774
Zero-point energy: 129.2 kcal/mol
Entropy at 298.15 K (vibrations below 60 cm^-1 counted as 60): 525.0 J/(mol K)
Rotational constants (GHz): 0.477, 0.274, 0.248

29
C12H9N5OS2
O -3.586 -1.334 -0.741
C -2.841 -0.146 -0.793
C -1.629 -0.292 -1.669
N -1.061 0.804 -2.259
C 0.011 0.412 -2.894
S 0.269 -1.268 -2.757
N -1.075 -1.472 -1.832
C -2.474 0.325 0.630
C -1.645 1.612 0.666
C -0.203 1.192 0.688
N 0.794 2.038 0.346
C 2.024 1.575 0.422
C 2.333 0.261 0.844
C 3.642 -0.261 0.929
N 3.889 -1.487 1.328
C 2.801 -2.237 1.660
N 1.539 -1.885 1.628
C 1.291 -0.615 1.210
C -0.019 -0.108 1.116
S -1.492 -0.964 1.491
H -2.955 -2.063 -0.697
H -3.482 0.621 -1.231
H 0.659 1.076 -3.446
H -3.411 0.424 1.174
H -1.850 2.252 -0.191
H -1.862 2.174 1.577
H 2.825 2.252 0.147
H 4.493 0.357 0.662
H 3.018 -3.244 1.989

## O[C@H](c1nn[nH]n1)c1cccc2[nH]ncc12, C9H8N6O

Harmonic vibrations (cm^-1): 18, 52, 69, 147, 176, 203, 226, 267, 313, 324, 342, 417, 436, 489, 522, 551, 594, 603, 646, 672, 735, 744, 758, 782, 802, 835, 868, 883, 910, 952, 981, 1015, 1047, 1061, 1078, 1110, 1121, 1142, 1176, 1185, 1233, 1244, 1262, 1265, 1295, 1307, 1334, 1384, 1396, 1421, 1425, 1449, 1495, 1504, 1537, 1551, 1633, 1665, 3081, 3188, 3204, 3214, 3259, 3658, 3694, 3808
Zero-point energy: 112.6 kcal/mol
Entropy at 298.15 K (vibrations below 60 cm^-1 counted as 60): 460.2 J/(mol K)
Rotational constants (GHz): 0.892, 0.441, 0.338

24
C9H8N6O
O -1.283 2.328 -1.173
C -0.401 1.227 -1.174
C -1.027 0.064 -1.885
N -0.417 -0.692 -2.825
N -1.291 -1.595 -3.194
N -2.371 -1.351 -2.483
N -2.270 -0.332 -1.648
C 0.052 0.824 0.216
C -0.462 1.420 1.347
C -0.041 1.035 2.640
C 0.906 0.054 2.836
C 1.434 -0.543 1.683
N 2.374 -1.510 1.523
N 2.605 -1.800 0.223
C 1.806 -1.013 -0.472
C 1.028 -0.182 0.387
H -2.153 2.006 -0.920
H 0.469 1.530 -1.756
H -3.207 -1.903 -2.575
H -1.187 2.212 1.245
H -0.476 1.530 3.497
H 1.226 -0.233 3.827
H 2.885 -2.005 2.229
H 1.802 -1.070 -1.547

## O[C@H](c1nn[nH]n1)c1cccc2cscc12, C10H8N4OS

Harmonic vibrations (cm^-1): 31, 35, 55, 135, 159, 182, 221, 246, 304, 316, 361, 405, 455, 490, 509, 542, 563, 610, 618, 643, 656, 706, 738, 741, 774, 785, 806, 854, 876, 892, 914, 923, 980, 1033, 1044, 1050, 1073, 1110, 1152, 1167, 1181, 1186, 1216, 1251, 1260, 1287, 1328, 1355, 1380, 1390, 1413, 1421, 1478, 1494, 1540, 1550, 1585, 1667, 3010, 3175, 3186, 3204, 3251, 3258, 3654, 3776
Zero-point energy: 109.6 kcal/mol
Entropy at 298.15 K (vibrations below 60 cm^-1 counted as 60): 469.9 J/(mol K)
Rotational constants (GHz): 0.751, 0.391, 0.319

24
C10H8N4OS
O -2.537 0.148 0.557
C -1.425 -0.712 0.712
C -0.712 -0.392 1.996
N -1.241 0.437 2.924
N -0.386 0.481 3.916
N 0.600 -0.310 3.555
N 0.460 -0.883 2.371
C -0.511 -0.593 -0.476
C -0.228 -1.683 -1.244
C 0.665 -1.612 -2.358
C 1.276 -0.442 -2.694
C 1.009 0.728 -1.921
C 1.525 2.000 -2.096
S 0.915 3.070 -0.932
C -0.038 1.887 -0.179
C 0.102 0.660 -0.807
H -2.791 0.466 1.430
H -1.762 -1.753 0.772
H 1.408 -0.452 4.137
H -0.688 -2.632 -1.003
H 0.853 -2.506 -2.935
H 1.955 -0.388 -3.533
H 2.222 2.338 -2.844
H -0.670 2.143 0.654